Relaxed molecules, calculated positions (Å). Atoms in the order of the SMILES, hydrogens last

atom x y z
N1 -0.351 1.391 2.922
C2 0.244 0.919 1.812
O3 1.541 0.787 1.905
C4 -0.436 0.610 0.641
C5 0.307 0.130 -0.456
O6 1.555 -0.018 -0.423
C7 -0.404 -0.213 -1.745
C8 -0.020 -1.591 -2.239
Cl9 -0.653 -2.855 -1.141
H10 -1.349 1.372 2.994
H11 0.195 1.440 3.762
H12 1.826 0.434 0.983
H13 -1.508 0.710 0.590
H14 -0.080 0.515 -2.493
H15 -1.484 -0.133 -1.631
H16 -0.441 -1.794 -3.219
H17 1.058 -1.705 -2.261

Bonds of each atom but hydrogen, with their lengths:
N1: C2 1.345, H10 1.001, H11 1.003
C2: N1 1.345, O3 1.307, C4 1.389
O3: C2 1.307, H12 1.028
C4: C2 1.389, C5 1.409, H13 1.078
C5: C4 1.409, O6 1.257, C7 1.512
O6: C5 1.257
C7: C5 1.512, C8 1.513, H14 1.093, H15 1.089
C8: C7 1.513, Cl9 1.790, H16 1.086, H17 1.084
Cl9: C8 1.790

Double bonds: C2=C4, C5=O6

C2=C4 Z: O3 and C5 on the same side

SMILES: N/C(O)=C/C(=O)CCCl

---

atom x y z
O1 -2.090 1.176 -3.791
C2 -2.650 0.649 -2.866
C3 -1.936 0.257 -1.585
Cl4 -2.998 0.750 -0.233
C5 -0.551 0.868 -1.469
C6 0.214 0.339 -0.289
C7 0.273 1.055 0.906
C8 0.955 0.551 2.006
C9 1.575 -0.681 1.889
N10 2.295 -1.226 3.048
O11 2.815 -2.324 2.925
O12 2.327 -0.548 4.064
C13 1.541 -1.420 0.716
C14 0.857 -0.897 -0.370
H15 -3.724 0.410 -2.892
H16 -1.890 -0.833 -1.538
H17 -0.025 0.642 -2.396
H18 -0.650 1.952 -1.414
H19 -0.223 2.013 0.978
H20 1.010 1.092 2.937
H21 2.046 -2.371 0.670
H22 0.831 -1.455 -1.297

Bonds of each atom but hydrogen, with their lengths:
O1: C2 1.203
C2: O1 1.203, C3 1.518, H15 1.101
C3: C2 1.518, Cl4 1.789, C5 1.518, H16 1.092
Cl4: C3 1.789
C5: C3 1.518, C6 1.502, H17 1.090, H18 1.090
C6: C5 1.502, C7 1.394, C14 1.396
C7: C6 1.394, C8 1.389, H19 1.081
C8: C7 1.389, C9 1.384, H20 1.078
C9: C8 1.384, N10 1.469, C13 1.387
N10: C9 1.469, O11 1.221, O12 1.222
O11: N10 1.221
O12: N10 1.222
C13: C9 1.387, C14 1.386, H21 1.078
C14: C6 1.396, C13 1.386, H22 1.082

Double bonds: O1=C2, N10=O11
Aromatic bonds: C6:C7, C6:C14, C7:C8, C8:C9, C9:C13, C13:C14

C3 [C@H]: H16, Cl4, C5 anticlockwise seen from C2

SMILES: O=C[C@H](Cl)Cc1ccc([N+](=O)[O-])cc1

---

atom x y z
C1 2.622 -1.516 0.723
N2 1.867 -2.165 -0.333
C3 1.890 -3.610 -0.190
C4 0.550 -1.640 -0.493
S5 -0.626 -1.846 0.938
S6 -0.366 -0.138 2.018
C7 -1.690 0.936 1.390
C8 -1.504 1.372 -0.041
C9 -2.435 2.483 -0.585
C10 -1.225 3.050 -1.359
C11 -0.300 2.272 -0.398
H12 2.228 -1.748 1.721
H13 2.589 -0.437 0.587
H14 3.658 -1.849 0.673
H15 1.353 -4.069 -1.019
H16 1.435 -3.943 0.752
H17 2.923 -3.953 -0.215
H18 0.592 -0.571 -0.689
H19 0.056 -2.150 -1.320
H20 -1.662 1.801 2.058
H21 -2.644 0.427 1.533
H22 -1.540 0.502 -0.699
H23 -3.315 2.180 -1.149
H24 -2.740 3.155 0.218
H25 -1.115 4.131 -1.405
H26 -1.178 2.645 -2.368
H27 -0.011 2.881 0.460
H28 0.590 1.803 -0.810

Bonds of each atom but hydrogen, with their lengths:
C1: N2 1.451, H12 1.098, H13 1.088, H14 1.089
N2: C1 1.451, C3 1.452, C4 1.427
C3: N2 1.452, H15 1.089, H16 1.098, H17 1.089
C4: N2 1.427, S5 1.864, H18 1.088, H19 1.090
S5: C4 1.864, S6 2.037
S6: S5 2.037, C7 1.817
C7: S6 1.817, C8 1.507, H20 1.093, H21 1.091
C8: C7 1.507, C9 1.548, C11 1.545, H22 1.091
C9: C8 1.548, C10 1.544, H23 1.088, H24 1.091
C10: C9 1.544, C11 1.544, H25 1.088, H26 1.088
C11: C8 1.545, C10 1.544, H27 1.091, H28 1.087

SMILES: CN(C)CSSCC1CCC1

---

atom x y z
N1 2.357 0.806 0.282
C2 1.761 1.634 -0.625
O3 1.791 2.846 -0.522
C4 1.109 0.994 -1.808
C5 1.688 -0.249 -2.461
C6 0.392 -0.338 -1.756
O7 0.390 -1.096 -0.583
C8 -0.593 -0.803 0.336
C9 -1.411 0.317 0.261
C10 -2.361 0.526 1.260
C11 -2.492 -0.364 2.315
C12 -1.660 -1.481 2.376
C13 -0.712 -1.704 1.391
H14 2.657 1.253 1.130
H15 2.053 -0.150 0.341
H16 0.676 1.736 -2.461
H17 1.699 -0.295 -3.538
H18 2.536 -0.695 -1.962
H19 -0.523 -0.420 -2.328
H20 -1.307 1.028 -0.544
H21 -2.995 1.399 1.205
H22 -3.230 -0.193 3.084
H23 -1.754 -2.183 3.192
H24 -0.064 -2.568 1.416

Bonds of each atom but hydrogen, with their lengths:
N1: C2 1.365, H14 1.004, H15 1.005
C2: N1 1.365, O3 1.217, C4 1.495
O3: C2 1.217
C4: C2 1.495, C5 1.519, C6 1.514, H16 1.079
C5: C4 1.519, C6 1.478, H17 1.078, H18 1.080
C6: C4 1.514, C5 1.478, O7 1.397, H19 1.082
O7: C6 1.397, C8 1.377
C8: O7 1.377, C9 1.389, C13 1.392
C9: C8 1.389, C10 1.394, H20 1.079
C10: C9 1.394, C11 1.386, H21 1.080
C11: C10 1.386, C12 1.394, H22 1.079
C12: C11 1.394, C13 1.385, H23 1.081
C13: C8 1.392, C12 1.385, H24 1.080

Double bond: C2=O3
Aromatic bonds: C8:C9, C8:C13, C9:C10, C10:C11, C11:C12, C12:C13

SMILES: NC(=O)[C@H]1C[C@H]1Oc1ccccc1